Calculated reaction energies (isolated molecules, 298.15 K, machine-learned potential, ±3 kJ/mol):

reaction: type | reaction enthalpy (kJ/mol) | Gibbs energy of reaction (kJ/mol)
FC(F)(F)c1cnc(C2CC2Cl)cn1 + Cl → FC(F)(F)c1cnc(C2CC2)cn1 + ClCl: reverse of the chlorination of a saturated carbon | 111.2 | 108.9
CC(=N)OC(Cl)C(=O)O + Cl → CC(=N)OCC(=O)O + ClCl: reverse of the chlorination of a saturated carbon | 106.6 | 104.1